Calculated conformers (isolated molecules, atoms numbered as in the SMILES, hydrogens last, ±0.004 eV)

**NCc1c(O)cccc1F**

conformer: shape | energy above the lowest (eV)
1: H11-N1-C2-C3 68°; N1-C2-C3-C4 46°; C3-C4-O5-H15 -20°; hydrogen bond O5-H···N1 1.84 Å | 0.000
2: H11-N1-C2-C3 -58°; N1-C2-C3-C4 -71°; C3-C4-O5-H15 -178° | 0.224
3: H11-N1-C2-C3 -176°; N1-C2-C3-C4 -72°; C3-C4-O5-H15 -178° | 0.270
4: H11-N1-C2-C3 -65°; N1-C2-C3-C4 -81°; C3-C4-O5-H15 -9° | 0.276
5: H11-N1-C2-C3 55°; N1-C2-C3-C4 -81°; C3-C4-O5-H15 -10° | 0.330

**C#CC1=C[C@H](CC(C)=O)C1**

1: C4-C5-C6-C7 -171°; C5-C6-C7-C8 172° | 0.000
2: C4-C5-C6-C7 -171°; C5-C6-C7-C8 -179° | 0.000
3: C4-C5-C6-C7 69°; C5-C6-C7-C8 64° | 0.063

**C=C(C)C(=C)/C=C/CO**

1: C1-C2-C4-C5 -172°; C2-C4-C6-C7 -135°; C6-C7-C8-O9 6°; C7-C8-O9-H21 61° | 0.000
2: C1-C2-C4-C5 -67°; C2-C4-C6-C7 -12°; C6-C7-C8-O9 -119°; C7-C8-O9-H21 56° | 0.007
3: C1-C2-C4-C5 -68°; C2-C4-C6-C7 -12°; C6-C7-C8-O9 0°; C7-C8-O9-H21 178° | 0.044
4: C1-C2-C4-C5 -68°; C2-C4-C6-C7 -13°; C6-C7-C8-O9 -119°; C7-C8-O9-H21 -67° | 0.062
5: C1-C2-C4-C5 46°; C2-C4-C6-C7 -143°; C6-C7-C8-O9 -122°; C7-C8-O9-H21 55° | 0.078

**O=C(OB(O)O)c1ccccc1**

1: O1-C2-O3-B4 0°; C2-O3-B4-O5 0°; O3-B4-O5-H13 0°; O3-B4-O6-H14 180°; O1-C2-C7-C8 0°; hydrogen bond O5-H···O1 1.87 Å | 0.000
2: O1-C2-O3-B4 -27°; C2-O3-B4-O5 151°; O3-B4-O5-H13 -6°; O3-B4-O6-H14 -178°; O1-C2-C7-C8 -1° | 0.272
3: O1-C2-O3-B4 -120°; C2-O3-B4-O5 178°; O3-B4-O5-H13 -3°; O3-B4-O6-H14 -7°; O1-C2-C7-C8 18° | 0.457

**C=C[C@H](CO)[C@H]1CC[C@H](CO)NC1**

1: C1-C2-C3-C4 -115°; C2-C3-C4-O5 -69°; C3-C4-O5-H20 172°; C2-C3-C6-C7 175°; C8-C9-C10-O11 -176°; C3 on C6 axial; C10 on C9 axial; hydrogen bond O11-H···N12 2.11 Å | 0.000
2: C1-C2-C3-C4 4°; C2-C3-C4-O5 175°; C3-C4-O5-H20 64°; C2-C3-C6-C7 69°; C8-C9-C10-O11 178°; hydrogen bond O5-H···N12 1.89 Å | 0.063
3: C1-C2-C3-C4 16°; C2-C3-C4-O5 172°; C3-C4-O5-H20 -68°; C2-C3-C6-C7 -72°; C8-C9-C10-O11 -179°; hydrogen bond O11-H···N12 2.20 Å | 0.123
4: C1-C2-C3-C4 13°; C2-C3-C4-O5 169°; C3-C4-O5-H20 -167°; C2-C3-C6-C7 74°; C8-C9-C10-O11 -175°; C3 on C6 axial; C10 on C9 axial; hydrogen bond O11-H···N12 2.10 Å; hydrogen bond N12-H···O5 2.07 Å | 0.127
5: C1-C2-C3-C4 -127°; C2-C3-C4-O5 -64°; C3-C4-O5-H20 -78°; C2-C3-C6-C7 -83°; C8-C9-C10-O11 -179°; hydrogen bond O11-H···N12 2.21 Å | 0.140

**C=C[C@H](CO)[C@@H]1CC[C@@H](CO)NC1**

1: C1-C2-C3-C4 -106°; C2-C3-C4-O5 66°; C3-C4-O5-H20 -50°; C2-C3-C6-C7 -164°; C8-C9-C10-O11 63°; C3 on C6 equatorial; C10 on C9 equatorial; hydrogen bond O11-H···N12 2.26 Å | 0.000
2: C1-C2-C3-C4 -103°; C2-C3-C4-O5 59°; C3-C4-O5-H20 -48°; C2-C3-C6-C7 -58°; C8-C9-C10-O11 -66°; C3 on C6 equatorial; C10 on C9 equatorial | 0.033
3: C1-C2-C3-C4 -104°; C2-C3-C4-O5 59°; C3-C4-O5-H20 -48°; C2-C3-C6-C7 -58°; C8-C9-C10-O11 -66°; C3 on C6 equatorial; C10 on C9 equatorial | 0.033
4: C1-C2-C3-C4 15°; C2-C3-C4-O5 176°; C3-C4-O5-H20 -68°; C2-C3-C6-C7 60°; C8-C9-C10-O11 -179°; C3 on C6 equatorial; C10 on C9 equatorial; hydrogen bond O11-H···N12 2.21 Å | 0.043
5: C1-C2-C3-C4 -115°; C2-C3-C4-O5 162°; C3-C4-O5-H20 -71°; C2-C3-C6-C7 -61°; C8-C9-C10-O11 -179°; C3 on C6 equatorial; C10 on C9 equatorial; hydrogen bond O11-H···N12 2.21 Å | 0.049